A distorted molecule, calculated positions (Å) and forces (eV/Å, ±0.009). Atoms in the order of the SMILES, hydrogens last

# N#C/C=C/C=C/C=C/CC(=O)O

Energy above the relaxed shape: 2.592 eV

21
positions, forces
N 6.509 -1.300 -0.831 0.007 0.005 0.007
C 5.538 -0.878 -0.360 -0.042 -0.013 -0.032
C 4.353 -0.353 0.235 -0.184 0.061 0.059
C 3.150 -0.454 -0.361 -0.161 -0.198 -0.408
C 1.935 0.064 0.216 7.079 1.358 4.834
C 0.754 0.102 -0.099 -4.199 -5.508 -11.645
C -0.496 0.461 0.174 -3.196 2.396 3.432
C -1.684 0.332 -0.432 0.332 -0.257 -0.352
C -2.959 0.865 0.131 0.092 0.006 0.103
C -4.051 -0.175 0.166 -0.026 -0.008 0.012
O -4.020 -1.247 -0.373 0.015 -0.023 -0.020
O -5.112 0.260 0.876 0.046 0.030 -0.011
H 4.463 0.130 1.196 0.001 0.008 0.007
H 3.078 -0.949 -1.323 -0.078 0.008 -0.011
H 2.009 0.563 1.176 1.151 0.154 0.663
H 0.671 -0.554 -1.346 0.125 1.538 2.886
H -0.433 0.967 1.131 -1.041 0.469 0.549
H -1.750 -0.192 -1.378 0.074 -0.028 -0.037
H -3.342 1.687 -0.480 0.017 0.012 -0.028
H -2.821 1.264 1.134 -0.002 0.003 -0.004
H -5.773 -0.443 0.835 -0.010 -0.013 -0.003